Isomers (computed, isolated molecules, 298.15 K)

C3H4ClNS (±0.16 kcal/mol)

isomer: relative enthalpy (kcal/mol)
- S/C=C\C=N\Cl: 0.0
- S/C=C/C=N/Cl: 0.2
- S/C=C/C=N\Cl: 0.7
- S/C=C\C=N/Cl: 1.9

C5H9NO3S (±0.2 kcal/mol)

- CSC/C(CC(=O)O)=N/O: 0.0
- CSC/C(CC(=O)O)=N\O: 0.4

C16H25N3OS (±0.3 kcal/mol)

- c1cc(CCC[C@H]2CCC[C@H]3SCC[C@@]34NCN[C@@H]24)on1: 0.0
- c1cc(CCC[C@H]2CCC[C@H]3SCC[C@]34NCN[C@H]24)on1: 0.6
- c1cc(CCC[C@H]2CCC[C@H]3SCC[C@]34NCN[C@@H]24)on1: 3.9
- c1cc(CCC[C@H]2CCC[C@H]3SCC[C@@]34NCN[C@H]24)on1: 15.0

C8H15N3O3 (±0.2 kcal/mol)

- CC(=O)N[C@H]1NC[C@@H](CN)[C@@H]1C(=O)O: 0.0
- CC(=O)N[C@H]1NC[C@H](CN)[C@H]1C(=O)O: 1.2
- CC(=O)N[C@H]1NC[C@@H](CN)[C@H]1C(=O)O: 1.5
- CC(=O)N[C@H]1NC[C@H](CN)[C@@H]1C(=O)O: 4.6

C9H10N2O (±0.2 kcal/mol)

- CN(/C=C/c1ccco1)CC#N: 0.0
- CN(/C=C\c1ccco1)CC#N: 3.4

C4H6O (±0.15 kcal/mol)

- C/C=C/C=O: 0.0
- C/C=C\C=O: 2.7

C7H14N2O3S (±0.6 kcal/mol)

- CS(=O)(=O)N1CC[C@H](CN)CC1=O: 0.0
- C=CC[C@H](N)C(=O)NCS(C)(=O)=O: 10.3

C5H12N2 (±0.3 kcal/mol)

- CC/C(CN)=N\C: 0.0
- C/N=C(\C)N(C)C: 2.3
- C=CC(CN)CN: 4.5
- C=CCNCCN: 11.1
- C/N=C/CN(C)C: 12.7
- NCNCC1CC1: 14.5